**Proton affinities, computed (isolated molecules, 298.15 K, from a machine-learned potential, ±0.03 eV)**

**CN(CC(F)F)C(=O)Cc1ccc(N)cc1**

| ion formed | atom | proton affinity (eV) |
| --- | --- | --- |
| CN(CC(F)F)C(=[OH+])Cc1ccc(N)cc1 | O | 9.698 |
| CN(CC(F)F)C(=O)Cc1ccc([NH3+])cc1 | N | 9.181 |

**O=[N+]([O-])C1CN1c1ccccc1**

| ion formed | atom | proton affinity (eV) |
| --- | --- | --- |
| O=[N+]([O-])C1C[NH+]1c1ccccc1 | N | 8.985 |

**CN(CC1CO1)C(=O)Cc1ccc(C#N)cc1**

| ion formed | atom | proton affinity (eV) |
| --- | --- | --- |
| CN(CC1CO1)C(=[OH+])Cc1ccc(C#N)cc1 | O | 9.424 |
| CN(CC1CO1)C(=O)Cc1ccc(C#[NH+])cc1 | N | 8.614 |